Calculated enthalpies of isomers of C14H21FN4O (isolated molecules, 298.15 K, ±0.9 kcal/mol)

isomer	enthalpy above the lowest of these (kcal/mol)
Oc1ncnc2c1CCC[C@H]2NC[C@@]1(F)CCCNC1	0.0
C=C[C@H]1C[C@H]2CCN[C@@H](C[C@H](F)Cn3nccn3)[C@H]2O1	52.9